**Deprotonation enthalpies of O=C(NCCO)Nc1ccccc1, calculated (isolated molecules, 298.15 K, machine-learned potential, ±0.02 eV)**

ion formed: atom; deprotonation enthalpy (eV)
O=C([N-]c1ccccc1)NCCO: N; 14.729
O=C([N-]CCO)Nc1ccccc1: N; 14.893